Calculated enthalpies of homolysis of CSC1CCCC(Cc2ccccc2)O1 (gas phase, 298.15 K, ±0.03 eV)

bond,radicals formed,enthalpy of homolysis (eV)
C-S,C[S] + [CH]1CCCC(Cc2ccccc2)O1,3.159
C-S,[CH3] (methyl radical) + [S]C1CCCC(Cc2ccccc2)O1,3.282
C-C,CSC1CCC[CH]O1 + [CH2]c1ccccc1 (benzyl radical),3.406
C-H,CSC1CCCC([CH]c2ccccc2)O1 + [H] (hydrogen atom),3.997
C-H,CS[C]1CCCC(Cc2ccccc2)O1 + [H] (hydrogen atom),4.022
C-H,[CH2]SC1CCCC(Cc2ccccc2)O1 + [H] (hydrogen atom),4.107
C-H,CSC1CCC[C](Cc2ccccc2)O1 + [H] (hydrogen atom),4.143
C-H,CSC1[CH]CCC(Cc2ccccc2)O1 + [H] (hydrogen atom),4.284
C-H,CSC1C[CH]CC(Cc2ccccc2)O1 + [H] (hydrogen atom),4.296
C-H,CSC1CC[CH]C(Cc2ccccc2)O1 + [H] (hydrogen atom),4.369
C-C,[CH2]C1CCCC(SC)O1 + [c]1ccccc1 (phenyl radical),4.570
C-H,CSC1CCCC(Cc2[c]cccc2)O1 + [H] (hydrogen atom),4.874
C-H,CSC1CCCC(Cc2c[c]ccc2)O1 + [H] (hydrogen atom),4.877
C-H,CSC1CCCC(Cc2cc[c]cc2)O1 + [H] (hydrogen atom),4.891